Isomers, calculated (isolated molecules, 298.15 K, ±1.1 kJ/mol):

C11H12N2O2

isomer	relative enthalpy (kJ/mol)
Nc1ccc(/C=C\[C@H]2C[C@H]2[N+](=O)[O-])cc1	9.2
Nc1ccc(/C=C/[C@H]2C[C@H]2[N+](=O)[O-])cc1	3.3
Nc1ccc(/C=C\[C@H]2C[C@@H]2[N+](=O)[O-])cc1	2.9
Nc1ccc(/C=C/[C@H]2C[C@@H]2[N+](=O)[O-])cc1	0.0

C4H7NOS2

isomer	relative enthalpy (kJ/mol)
CS/C=N\C(=O)CS	10.6
CS/C=N/C(=O)CS	0.0

C18H34FN

isomer	relative enthalpy (kJ/mol)
C[C@H](CN(C)C)[C@](C)(C1CCCCC1)[C@H]1CC[C@@H](F)C1	4.8
C[C@H](CN(C)C)[C@](C)(C1CCCCC1)[C@@H]1CC[C@@H](F)C1	0.0

C17H25NO2

isomer	relative enthalpy (kJ/mol)
CO[C@H](Cc1cccc(CO)n1)[C@H]1CCC[C@@H]2CC[C@H]21	30.0
CO[C@H](Cc1cccc(CO)n1)[C@H]1CCC[C@H]2CC[C@@H]21	18.4
CO[C@H](Cc1cccc(CO)n1)[C@H]1CCC[C@@H]2CC[C@@H]21	8.6
CO[C@H](Cc1cccc(CO)n1)[C@@H]1CCC[C@H]2CC[C@H]21	0.0

C13H13F3

isomer	relative enthalpy (kJ/mol)
C=C(C)/C(C)=C\c1ccc(C(F)(F)F)cc1	8.8
C=C(C)/C(C)=C/c1ccc(C(F)(F)F)cc1	0.0

C5H10O4

isomer	relative enthalpy (kJ/mol)
COC[C@H](O)[C@@H](O)C=O	0.7
COC[C@H](O)[C@H](O)C=O	0.0